A molecule relaxed and distorted: computed positions (Å); atoms in the order of the SMILES, hydrogens last

CC(=N)OCc1ccc(C#N)cc1:

40.4 kJ/mol higher:
atom x y z
C1 -0.997 2.009 -2.815
C2 -0.663 1.909 -1.374
N3 -1.444 2.087 -0.355
O4 0.633 1.606 -1.228
C5 1.084 1.480 0.162
C6 0.775 0.015 0.644
C7 1.400 -1.060 0.118
C8 1.138 -2.348 0.530
C9 0.175 -2.553 1.495
C10 -0.164 -3.865 1.961
N11 -0.349 -4.932 2.341
C12 -0.509 -1.457 2.082
C13 -0.225 -0.186 1.602
H14 -0.883 1.079 -3.308
H15 -2.003 2.353 -2.967
H16 -0.318 2.746 -3.284
H17 -2.369 2.329 -0.692
H18 2.163 1.571 0.089
H19 0.629 2.167 0.767
H20 2.177 -0.873 -0.706
H21 1.678 -3.167 0.105
H22 -1.246 -1.603 2.827
H23 -0.726 0.688 2.009

Relaxed:
atom x y z
C1 -0.994 2.037 -2.818
C2 -0.667 1.933 -1.362
N3 -1.433 2.091 -0.364
O4 0.637 1.623 -1.199
C5 1.078 1.427 0.152
C6 0.755 0.041 0.636
C7 1.430 -1.052 0.092
C8 1.146 -2.340 0.515
C9 0.178 -2.541 1.502
C10 -0.118 -3.872 1.950
N11 -0.355 -4.947 2.310
C12 -0.502 -1.455 2.053
C13 -0.215 -0.170 1.613
H14 -0.860 1.065 -3.290
H15 -2.018 2.368 -2.960
H16 -0.313 2.734 -3.301
H17 -2.366 2.332 -0.679
H18 2.154 1.573 0.106
H19 0.628 2.178 0.796
H20 2.179 -0.890 -0.671
H21 1.667 -3.189 0.096
H22 -1.253 -1.624 2.811
H23 -0.755 0.676 2.012